Bond dissociation enthalpy by substituent, calculated (isolated molecules, 298.15 K, machine-learned potential, ±3 kJ/mol)

substituent      molecule                            product                                       bond dissociation enthalpy (kJ/mol)
cyano            N#Cc1cccc(S(=O)(=O)NCC(N)=O)c1      N#Cc1cccc(S([NH])(=O)=O)c1 + [CH2]C(N)=O      370
methylthio       CSc1cccc(S(=O)(=O)NCC(N)=O)c1       CSc1cccc(S([NH])(=O)=O)c1 + [CH2]C(N)=O       367
H                NC(=O)CNS(=O)(=O)c1ccccc1           [CH2]C(N)=O + [NH]S(=O)(=O)c1ccccc1           363
aminomethyl      NCc1cccc(S(=O)(=O)NCC(N)=O)c1       [NH]S(=O)(=O)c1cccc(CN)c1 + [CH2]C(N)=O       372
methoxycarbonyl  COC(=O)c1cccc(S(=O)(=O)NCC(N)=O)c1  COC(=O)c1cccc(S([NH])(=O)=O)c1 + [CH2]C(N)=O  368